## Acidities, calculated (isolated molecules, 298.15 K, machine-learned potential, ±0.6 kcal/mol)

### CS(=O)(=O)COC(=O)c1cccc(Br)c1

| ion formed | atom | deprotonation enthalpy (kcal/mol) |
| --- | --- | --- |
| CS(=O)(=O)[CH-]OC(=O)c1cccc(Br)c1 | C | 356.8 |
| [CH2-]S(=O)(=O)COC(=O)c1cccc(Br)c1 | C | 357.0 |

### CS(=O)(=O)COC(=O)c1cccc(C#N)c1

| ion formed | atom | deprotonation enthalpy (kcal/mol) |
| --- | --- | --- |
| [CH2-]S(=O)(=O)COC(=O)c1cccc(C#N)c1 | C | 353.0 |
| CS(=O)(=O)[CH-]OC(=O)c1cccc(C#N)c1 | C | 353.4 |

### CS(=O)(=O)COC(=O)c1cccc(C(=O)O)c1

| ion formed | atom | deprotonation enthalpy (kcal/mol) |
| --- | --- | --- |
| CS(=O)(=O)COC(=O)c1cccc(C(=O)[O-])c1 | O | 330.3 |
| CS(=O)(=O)[CH-]OC(=O)c1cccc(C(=O)O)c1 | C | 357.1 |
| [CH2-]S(=O)(=O)COC(=O)c1cccc(C(=O)O)c1 | C | 357.4 |

### CS(=O)(=O)COC(=O)c1cccc(C(F)(F)F)c1

| ion formed | atom | deprotonation enthalpy (kcal/mol) |
| --- | --- | --- |
| [CH2-]S(=O)(=O)COC(=O)c1cccc(C(F)(F)F)c1 | C | 355.0 |
| CS(=O)(=O)[CH-]OC(=O)c1cccc(C(F)(F)F)c1 | C | 355.4 |

### CS(=O)(=O)COC(=O)c1cccc(C(N)=O)c1

| ion formed | atom | deprotonation enthalpy (kcal/mol) |
| --- | --- | --- |
| CS(=O)(=O)COC(=O)c1cccc(C([NH-])=O)c1 | N | 345.1 |
| [CH2-]S(=O)(=O)COC(=O)c1cccc(C(N)=O)c1 | C | 350.0 |
| CS(=O)(=O)[CH-]OC(=O)c1cccc(C(N)=O)c1 | C | 354.9 |

### CS(=O)(=O)COC(=O)c1cccc(C2CC2)c1

| ion formed | atom | deprotonation enthalpy (kcal/mol) |
| --- | --- | --- |
| CS(=O)(=O)[CH-]OC(=O)c1cccc(C2CC2)c1 | C | 360.4 |
| [CH2-]S(=O)(=O)COC(=O)c1cccc(C2CC2)c1 | C | 361.0 |

### CS(=O)(=O)COC(=O)c1cccc(Cl)c1

| ion formed | atom | deprotonation enthalpy (kcal/mol) |
| --- | --- | --- |
| [CH2-]S(=O)(=O)COC(=O)c1cccc(Cl)c1 | C | 356.9 |
| CS(=O)(=O)[CH-]OC(=O)c1cccc(Cl)c1 | C | 357.0 |

### CS(=O)(=O)COC(=O)c1cccc(F)c1

| ion formed | atom | deprotonation enthalpy (kcal/mol) |
| --- | --- | --- |
| [CH2-]S(=O)(=O)COC(=O)c1cccc(F)c1 | C | 357.2 |
| CS(=O)(=O)[CH-]OC(=O)c1cccc(F)c1 | C | 357.4 |

### CS(=O)(=O)COC(=O)c1cccc(N)c1

| ion formed | atom | deprotonation enthalpy (kcal/mol) |
| --- | --- | --- |
| CS(=O)(=O)COC(=O)c1cccc([NH-])c1 | N | 353.9 |
| [CH2-]S(=O)(=O)COC(=O)c1cccc(N)c1 | C | 359.8 |
| CS(=O)(=O)[CH-]OC(=O)c1cccc(N)c1 | C | 360.9 |

### CS(=O)(=O)COC(=O)c1cccc(S(C)(=O)=O)c1

| ion formed | atom | deprotonation enthalpy (kcal/mol) |
| --- | --- | --- |
| [CH2-]S(=O)(=O)COC(=O)c1cccc(S(C)(=O)=O)c1 | C | 350.5 |
| CS(=O)(=O)[CH-]OC(=O)c1cccc(S(C)(=O)=O)c1 | C | 354.1 |
| [CH2-]S(=O)(=O)c1cccc(C(=O)OCS(C)(=O)=O)c1 | C | 354.6 |

### CS(=O)(=O)COC(=O)c1ccccc1

| ion formed | atom | deprotonation enthalpy (kcal/mol) |
| --- | --- | --- |
| [CH2-]S(=O)(=O)COC(=O)c1ccccc1 | C | 359.4 |
| CS(=O)(=O)[CH-]OC(=O)c1ccccc1 | C | 360.0 |